## Computed enthalpies of isomers (gas phase, 298.15 K)

### C4H6FNO (±0.007 eV)

isomer: enthalpy above the lowest of these (eV)
CC(=O)N/C=C/F: 0.157
CC(=O)N/C=C\F: 0.000

### C3H4F4O2 (±0.018 eV)

FCOCOC(F)(F)F: 0.391
O[C@H](CF)OC(F)(F)F: 0.140
O[C@H](F)COC(F)(F)F: 0.000

### C8H8O4 (±0.01 eV)

C#C[C@H]1C[C@@H](OC(C)=O)C(=O)O1: 0.009
C#C[C@H]1C[C@H](OC(C)=O)C(=O)O1: 0.000

### C10H9NO5 (±0.011 eV)

O=C(/C=C(/O)[N+](=O)[O-])COc1ccccc1: 0.357
O=C(/C=C(\O)[N+](=O)[O-])COc1ccccc1: 0.000